Computed proton affinities (gas phase, 298.15 K, ±0.5 kcal/mol)

C=Cc1cnc(N(C)C)cn1

| ion formed | atom | proton affinity (kcal/mol) |
| --- | --- | --- |
| C=Cc1cnc(N(C)C)c[nH+]1 | N | 225.3 |
| C=Cc1c[nH+]c(N(C)C)cn1 | N | 224.9 |
| C=Cc1cnc([NH+](C)C)cn1 | N | 218.3 |

COc1cc(C(N)=O)ccc1[N+](=O)[O-]

| ion formed | atom | proton affinity (kcal/mol) |
| --- | --- | --- |
| COc1cc(C(N)=[OH+])ccc1[N+](=O)[O-] | O | 205.1 |

CNC(=O)OCC(C)=O

| ion formed | atom | proton affinity (kcal/mol) |
| --- | --- | --- |
| CNC(=[OH+])OCC(C)=O | O | 214.0 |